## Bond dissociation enthalpies, computed (gas phase, 298.15 K, ±0.019 eV)

### ClC1CCCOC1

bond	radicals formed	bond dissociation enthalpy (eV)
C-H	ClC1C[CH]COC1 + hydrogen atom, [H]	4.355
C-H	ClC1[CH]CCOC1 + hydrogen atom, [H]	4.320
C-H	Cl[C]1CCCOC1 + hydrogen atom, [H]	4.250
C-H	ClC1CC[CH]OC1 + hydrogen atom, [H]	4.193
C-H	ClC1[CH]OCCC1 + hydrogen atom, [H]	4.101
C-Cl	chlorine atom, [Cl] + [CH]1CCCOC1	3.765

### ClC1CCCS1

bond	radicals formed	bond dissociation enthalpy (eV)
C-H	ClC1[CH]CCS1 + hydrogen atom, [H]	4.295
C-H	ClC1C[CH]CS1 + hydrogen atom, [H]	4.279
C-H	ClC1CC[CH]S1 + hydrogen atom, [H]	3.998
C-H	Cl[C]1CCCS1 + hydrogen atom, [H]	3.997
C-Cl	chlorine atom, [Cl] + [CH]1CCCS1	3.309

### ClC1CCCSC1

bond	radicals formed	bond dissociation enthalpy (eV)
C-H	ClC1[CH]CCSC1 + hydrogen atom, [H]	4.356
C-H	ClC1C[CH]CSC1 + hydrogen atom, [H]	4.258
C-H	Cl[C]1CCCSC1 + hydrogen atom, [H]	4.197
C-H	ClC1CC[CH]SC1 + hydrogen atom, [H]	4.133
C-H	ClC1[CH]SCCC1 + hydrogen atom, [H]	4.028
C-Cl	chlorine atom, [Cl] + [CH]1CCCSC1	3.695

### ClC1CNCCNC1

bond	radicals formed	bond dissociation enthalpy (eV)
N-H	ClC1C[N]CCNC1 + hydrogen atom, [H]	4.147
C-H	Cl[C]1CNCCNC1 + hydrogen atom, [H]	4.111
C-H	ClC1CN[CH]CNC1 + hydrogen atom, [H]	3.906
C-H	ClC1[CH]NCCNC1 + hydrogen atom, [H]	3.732
C-Cl	chlorine atom, [Cl] + [CH]1CNCCNC1	3.629